Bonds broken and formed, calculated (isolated molecules, 298.15 K, bond dissociation enthalpies in kcal/mol, ±0.5 kcal/mol)

NC(=O)CC(=O)C1CO1 + ammonia (N) → NCC(=O)C1CO1 + formamide (NC=O); broken C-C in NC(=O)CC(=O)C1CO1 81.9, N-H in ammonia (N) 107.2; formed C-N in NCC(=O)C1CO1 79.6, C-H in formamide (NC=O) 93.8; ΔH 189.1 - 173.4 = 15.7 kcal/mol

O=C1OCCC1C(F)(F)F + chlorine (ClCl) → hydrogen chloride (Cl) + O=C1OCCC1(Cl)C(F)(F)F; broken H-C in O=C1OCCC1C(F)(F)F 97.2, Cl-Cl in chlorine (ClCl) 57.8; formed H-Cl in hydrogen chloride (Cl) 103.0, C-Cl in O=C1OCCC1(Cl)C(F)(F)F 75.9; ΔH 155.0 - 178.9 = -23.9 kcal/mol

C=C(C)C1C=COC1 + hydrogen ([H][H]) → C1=COCC1 + propene (C=CC); broken C-C in C=C(C)C1C=COC1 81.0, H-H in hydrogen ([H][H]) 104.1; formed C-H in C1=COCC1 82.3, C-H in propene (C=CC) 107.6; ΔH 185.1 - 189.9 = -4.8 kcal/mol